**Conformers of C=CC[C@@H]1C(=O)NC(=O)[C@H]1CC(C)=O, computed (isolated molecules, atoms numbered as in the SMILES, hydrogens last, machine-learned potential, ±0.1 kcal/mol)**

conformer	shape	energy above the lowest (kcal/mol)
1	C1-C2-C3-C4 -114°; C2-C3-C4-C5 -176°; C8-C10-C11-C12 58°; C10-C11-C12-C13 -178°	0.00
2	C1-C2-C3-C4 115°; C2-C3-C4-C5 58°; C8-C10-C11-C12 56°; C10-C11-C12-C13 -175°	0.23
3	C1-C2-C3-C4 110°; C2-C3-C4-C5 61°; C8-C10-C11-C12 -164°; C10-C11-C12-C13 -176°	0.51
4	C1-C2-C3-C4 113°; C2-C3-C4-C5 -179°; C8-C10-C11-C12 56°; C10-C11-C12-C13 -176°	1.01
5	C1-C2-C3-C4 -104°; C2-C3-C4-C5 61°; C8-C10-C11-C12 -173°; C10-C11-C12-C13 -179°	1.23